Geometry and vibrations, computed (isolated molecules, Å, at the energy minimum)

F[C@@H](Cc1cccs1)OC(F)(F)F, C7H6F4OS:

Vibrational wavenumbers, cm⁻¹: 20, 24, 41, 86, 112, 186, 220, 303, 314, 381, 436, 443, 513, 538, 578, 614, 625, 663, 695, 710, 729, 764, 844, 855, 872, 920, 961, 1047, 1070, 1082, 1100, 1152, 1174, 1218, 1231, 1280, 1293, 1319, 1331, 1396, 1406, 1446, 1478, 1482, 1583, 3069, 3099, 3126, 3213, 3228, 3257
Zero-point energy: 79.4 kcal/mol
Entropy at 298.15 K (vibrations below 60 cm^-1 counted as 60): 456.8 J/(mol K)
Rotational constants (GHz): 1.202, 0.432, 0.374

19
F[C@@H](Cc1cccs1)OC(F)(F)F
F -0.645 -2.630 1.471
C -0.544 -1.472 0.750
C 0.364 -0.508 1.478
C 0.416 0.830 0.815
C 1.262 1.246 -0.175
C 0.987 2.568 -0.620
C -0.070 3.130 0.037
S -0.726 2.059 1.198
O 0.051 -1.772 -0.489
C -0.790 -2.113 -1.489
F -0.062 -2.365 -2.558
F -1.517 -3.189 -1.199
F -1.645 -1.131 -1.778
H -1.550 -1.080 0.602
H 0.002 -0.431 2.502
H 1.359 -0.952 1.507
H 2.049 0.622 -0.571
H 1.547 3.076 -1.389
H -0.489 4.113 -0.093

COc1ccc(C/C(O)=C/SC)cc1, C11H14O2S:

Vibrational wavenumbers, cm⁻¹: 26, 32, 46, 71, 88, 113, 156, 169, 234, 242, 263, 298, 324, 343, 358, 423, 470, 511, 549, 557, 590, 647, 663, 722, 731, 770, 776, 824, 835, 843, 872, 934, 945, 956, 975, 977, 992, 1032, 1084, 1126, 1157, 1183, 1195, 1201, 1214, 1234, 1287, 1291, 1336, 1339, 1353, 1355, 1416, 1454, 1474, 1476, 1480, 1489, 1506, 1518, 1558, 1630, 1667, 1678, 3020, 3039, 3048, 3080, 3088, 3144, 3147, 3158, 3173, 3176, 3206, 3210, 3219, 3632
Zero-point energy: 143.5 kcal/mol
Entropy at 298.15 K (vibrations below 60 cm^-1 counted as 60): 510.9 J/(mol K)
Rotational constants (GHz): 1.131, 0.269, 0.243

28
COc1ccc(C/C(O)=C/SC)cc1
C -0.372 3.691 -2.823
O -0.175 2.333 -3.165
C 0.283 1.511 -2.184
C 0.477 0.178 -2.551
C 0.942 -0.734 -1.622
C 1.227 -0.349 -0.309
C 1.693 -1.355 0.703
C 0.589 -2.053 1.440
O 1.079 -2.920 2.354
C -0.725 -1.864 1.234
S -1.905 -2.801 2.135
C -2.484 -1.557 3.313
C 1.032 0.980 0.039
C 0.563 1.916 -0.883
H 0.564 4.158 -2.511
H -0.737 4.176 -3.722
H -1.111 3.795 -2.027
H 0.258 -0.116 -3.568
H 1.085 -1.766 -1.916
H 2.303 -2.124 0.225
H 2.331 -0.879 1.451
H 0.311 -3.342 2.773
H -1.064 -1.162 0.488
H -2.904 -0.708 2.780
H -1.670 -1.229 3.955
H -3.260 -2.023 3.916
H 1.244 1.302 1.050
H 0.427 2.941 -0.575

COc1ccc(C/C(O)=C\SC)cc1, C11H14O2S:

Vibrational wavenumbers, cm⁻¹: 12, 36, 65, 91, 98, 127, 151, 175, 197, 246, 269, 322, 336, 363, 402, 424, 446, 456, 472, 519, 526, 626, 646, 719, 722, 777, 791, 817, 832, 848, 863, 931, 944, 968, 977, 982, 994, 1033, 1083, 1124, 1161, 1183, 1197, 1213, 1223, 1229, 1249, 1286, 1324, 1337, 1350, 1360, 1412, 1454, 1472, 1476, 1480, 1490, 1506, 1518, 1553, 1629, 1664, 1680, 3020, 3041, 3062, 3087, 3125, 3134, 3138, 3140, 3157, 3176, 3185, 3205, 3217, 3806
Zero-point energy: 143.5 kcal/mol
Entropy at 298.15 K (vibrations below 60 cm^-1 counted as 60): 507.2 J/(mol K)
Rotational constants (GHz): 1.024, 0.339, 0.281

28
COc1ccc(C/C(O)=C\SC)cc1
C 0.529 -0.675 4.323
O 0.101 -1.561 3.309
C -0.288 -1.003 2.131
C -0.272 0.361 1.862
C -0.695 0.817 0.612
C -1.137 -0.059 -0.370
C -1.566 0.459 -1.723
C -0.632 0.017 -2.807
O -1.010 -1.185 -3.329
C 0.463 0.667 -3.229
S 0.974 2.210 -2.574
C 2.249 1.664 -1.413
C -1.149 -1.427 -0.079
C -0.731 -1.897 1.152
H -0.268 0.014 4.607
H 1.404 -0.105 4.007
H 0.790 -1.296 5.173
H 0.060 1.074 2.600
H -0.671 1.879 0.402
H -1.595 1.545 -1.699
H -2.561 0.089 -1.973
H -0.355 -1.464 -3.976
H 1.068 0.232 -4.020
H 1.815 1.029 -0.644
H 3.041 1.135 -1.937
H 2.663 2.562 -0.956
H -1.487 -2.128 -0.831
H -0.740 -2.952 1.383

C[C@@H]1C[C@@H]2CSCO[C@]2(OC(F)(F)F)C1, C9H13F3O2S:

Vibrational wavenumbers, cm⁻¹: 22, 50, 105, 117, 120, 178, 214, 233, 259, 280, 324, 331, 356, 392, 420, 437, 487, 497, 537, 560, 632, 659, 685, 696, 742, 758, 780, 840, 860, 864, 899, 939, 958, 980, 1002, 1035, 1049, 1059, 1087, 1116, 1144, 1174, 1193, 1205, 1215, 1233, 1256, 1266, 1284, 1295, 1308, 1316, 1332, 1355, 1363, 1367, 1384, 1398, 1417, 1470, 1484, 1486, 1503, 1506, 1508, 3030, 3036, 3037, 3054, 3055, 3078, 3084, 3104, 3109, 3112, 3113, 3141, 3158
Zero-point energy: 138.9 kcal/mol
Entropy at 298.15 K (vibrations below 60 cm^-1 counted as 60): 483.9 J/(mol K)
Rotational constants (GHz): 0.710, 0.476, 0.346

28
C[C@@H]1C[C@@H]2CSCO[C@]2(OC(F)(F)F)C1
C -1.052 -2.926 0.672
C 0.058 -1.889 0.670
C -0.197 -0.726 1.637
C 0.584 0.435 1.037
C 0.308 1.808 1.630
S -1.393 2.338 1.323
C -1.262 2.117 -0.455
O -0.982 0.776 -0.832
C 0.272 0.289 -0.458
O 1.328 1.002 -1.151
C 1.293 1.115 -2.488
F 0.866 0.016 -3.109
F 2.525 1.375 -2.907
F 0.514 2.120 -2.901
C 0.265 -1.221 -0.709
H -1.186 -3.356 1.664
H -0.835 -3.738 -0.021
H -1.994 -2.466 0.370
H 0.993 -2.373 0.960
H -1.260 -0.477 1.656
H 0.116 -0.949 2.657
H 1.655 0.232 1.134
H 0.989 2.553 1.218
H 0.445 1.784 2.710
H -2.221 2.360 -0.899
H -0.496 2.786 -0.843
H 1.205 -1.524 -1.161
H -0.537 -1.460 -1.405